Computed reaction thermochemistry (isolated molecules, 298.15 K, from a machine-learned potential, ±0.03 eV)

| reaction | heat of reaction (eV) |
| --- | --- |
| CSC1(SCC#N)CCNC1 + chlorine (ClCl) -> N#CCSC1(SCCl)CCNC1 + hydrogen chloride (Cl) | -1.110 |
| CSC1(SCC#N)CCNC1 + hydrogen peroxide (OO) -> CSC1(S(=O)CC#N)CCNC1 + water (O) | -2.213 |
| CSC1(SCC#N)CCNC1 + chlorine (ClCl) -> CSC1(SCC#N)CNC(Cl)C1 + hydrogen chloride (Cl) | -1.450 |
| CSC1(SCC#N)CCNC1 + methane (C) -> hydrogen cyanide (C#N) + CCSC1(SC)CCNC1 | 0.331 |
| CSC1(SCC#N)CCNC1 + methane (C) -> acetonitrile (CC#N) + CSC1(SC)CCNC1 | -0.015 |
| CSC1(SCC#N)CCNC1 + water (O) -> CSC1(SCC(N)=O)CCNC1 | -0.846 |
| CSC1(SCC#N)CCNC1 + hydrogen peroxide (OO) -> CS(=O)C1(SCC#N)CCNC1 + water (O) | -2.278 |
| CSC1([N+](=O)[O-])CCCO1 + 3 hydrogen ([H][H]) -> CSC1(N)CCCO1 + 2 water (O) | -4.747 |
| CSC1([N+](=O)[O-])CCCO1 + hydrogen peroxide (OO) -> CS(=O)C1([N+](=O)[O-])CCCO1 + water (O) | -2.191 |
| CSC1([N+](=O)[O-])CCCO1 + chlorine (ClCl) -> O=[N+]([O-])C1(SCCl)CCCO1 + hydrogen chloride (Cl) | -1.131 |
| CSC1([N+](=O)[O-])CCCO1 + chlorine (ClCl) -> CSC1([N+](=O)[O-])OCCC1Cl + hydrogen chloride (Cl) | -1.143 |
| CSC12CCC1CC(C)(C#N)OC2 + hydrogen peroxide (OO) -> CS(=O)C12CCC1CC(C)(C#N)OC2 + water (O) | -2.254 |
| CSC12CCC1CC(C)(C#N)OC2 + hydrogen ([H][H]) -> CSC1(C)COC(C)(C#N)CC1C | -1.517 |
| CSC12CCC1CC(C)(C#N)OC2 + water (O) -> CSC12CCC1CC(C)(C(N)=O)OC2 | -0.823 |
| CSC12CCC1CC(C)(C#N)OC2 + methane (C) -> hydrogen cyanide (C#N) + CSC12CCC1CC(C)(C)OC2 | 0.341 |
| CSC12CCC1CC(C)(C#N)OC2 + chlorine (ClCl) -> CSC12CCC1CC(C)(C#N)OC2Cl + hydrogen chloride (Cl) | -1.239 |
| CSC12CCC1CC(C)(C#N)OC2 + chlorine (ClCl) -> CSC12CCC1(Cl)CC(C)(C#N)OC2 + hydrogen chloride (Cl) | -1.194 |
| CSC12CCC1CC(C)(C#N)OC2 + hydrogen ([H][H]) -> CCC1CC(C)(C#N)OCC1SC | -1.420 |
| CSC12CCC1CCC(C(N)=O)C2 + methane (C) -> CSC12CCC1CCC(C)C2 + formamide (NC=O) | 0.364 |
| CSC12CCC1CCC(C(N)=O)C2 + hydrogen ([H][H]) -> CCC1(SC)CCCC(C(N)=O)C1 | -1.419 |
| CSC12CCC1CCC(C(N)=O)C2 + hydrogen peroxide (OO) -> CS(=O)C12CCC1CCC(C(N)=O)C2 + water (O) | -2.331 |
| CSC12CCC1CCC(C(N)=O)C2 + chlorine (ClCl) -> CSC12CCC1CCC(C(N)=O)C2Cl + hydrogen chloride (Cl) | -1.260 |
| CSC12CCC1CCC(C(N)=O)C2 + water (O) -> CSC12CCC1CCC(C(=O)O)C2 + ammonia (N) | 0.040 |
| CSC12CCC1CCC(C(N)=O)C2 + hydrogen ([H][H]) -> CCC1CCC(C(N)=O)CC1SC | -1.360 |
| CSC12CCC1CCC(C(N)=O)C2 + chlorine (ClCl) -> CSC12CCC1C(Cl)CC(C(N)=O)C2 + hydrogen chloride (Cl) | -1.295 |